Reaction energies (computed, isolated molecules, 298.15 K, ±0.4 to 0.9 kcal/mol)

{"reaction": "Cc1ccc(C2C=C2CC#N)cc1 + Br -> Cc1ccc(C2CC2(Br)CC#N)cc1", "type": "addition of hydrogen bromide to the C=C bond", "heat_of_reaction_kcal_per_mol": -38.3, "gibbs_energy_of_reaction_kcal_per_mol": -26.4}
{"reaction": "Cc1ccc(C2C=C2CC#N)cc1 + Cl -> Cc1ccc(C2C(Cl)C2CC#N)cc1", "type": "addition of hydrogen chloride to the C=C bond", "heat_of_reaction_kcal_per_mol": -35.6, "gibbs_energy_of_reaction_kcal_per_mol": -24.1}
{"reaction": "Cc1ccc(C2C=C2CC#N)cc1 + C -> C#N + CCC1=CC1c1ccc(C)cc1", "type": "exchange of groups with methane", "heat_of_reaction_kcal_per_mol": 6.8, "gibbs_energy_of_reaction_kcal_per_mol": 6.2}
{"reaction": "Cc1ccc(C2C=C2CC#N)cc1 + O[N+](=O)[O-] -> Cc1ccc(C2C=C2CC#N)c([N+](=O)[O-])c1 + O", "type": "nitration of the aromatic ring with nitric acid", "heat_of_reaction_kcal_per_mol": -28.6, "gibbs_energy_of_reaction_kcal_per_mol": -27.0}
{"reaction": "Cc1ccc(C2C=C2CC#N)cc1 + [H][H] -> Cc1ccc(C2CC2CC#N)cc1", "type": "hydrogenation of the C=C bond", "heat_of_reaction_kcal_per_mol": -52.4, "gibbs_energy_of_reaction_kcal_per_mol": -42.8}
{"reaction": "Cc1ccc(C2C=C2CC#N)cc1 + Br -> Cc1ccc(C2C(Br)C2CC#N)cc1", "type": "addition of hydrogen bromide to the C=C bond", "heat_of_reaction_kcal_per_mol": -37.3, "gibbs_energy_of_reaction_kcal_per_mol": -26.1}
{"reaction": "Cc1ccc(C2C=C2CC#N)cc1 + Cl -> Cc1ccc(C2CC2(Cl)CC#N)cc1", "type": "addition of hydrogen chloride to the C=C bond", "heat_of_reaction_kcal_per_mol": -36.8, "gibbs_energy_of_reaction_kcal_per_mol": -25.0}
{"reaction": "Cc1ccc(C2C=C2CC#N)cc1 + ClCl -> Cc1ccc(C2C=C2CC#N)c(Cl)c1 + Cl", "type": "chlorination of the aromatic ring", "heat_of_reaction_kcal_per_mol": -29.1, "gibbs_energy_of_reaction_kcal_per_mol": -28.4}
{"reaction": "ClC1=CC1 + O -> OC1(Cl)CC1", "type": "addition of water to the C=C bond", "heat_of_reaction_kcal_per_mol": -38.0, "gibbs_energy_of_reaction_kcal_per_mol": -26.1}
{"reaction": "ClC1=CC1 + Br -> ClC1CC1Br", "type": "addition of hydrogen bromide to the C=C bond", "heat_of_reaction_kcal_per_mol": -40.1, "gibbs_energy_of_reaction_kcal_per_mol": -29.0}
{"reaction": "ClC1=CC1 + ClCl -> ClC1=CC1Cl + Cl", "type": "chlorination of a saturated carbon", "heat_of_reaction_kcal_per_mol": -32.6, "gibbs_energy_of_reaction_kcal_per_mol": -32.2}
{"reaction": "ClC1=CC1 + BrBr -> ClC1(Br)CC1Br", "type": "addition of bromine to the C=C bond", "heat_of_reaction_kcal_per_mol": -45.5, "gibbs_energy_of_reaction_kcal_per_mol": -33.8}
{"reaction": "ClC1=CC1 + Cl -> ClC1(Cl)CC1", "type": "addition of hydrogen chloride to the C=C bond", "heat_of_reaction_kcal_per_mol": -37.2, "gibbs_energy_of_reaction_kcal_per_mol": -25.6}
{"reaction": "ClC1=CC1 + O -> OC1CC1Cl", "type": "addition of water to the C=C bond", "heat_of_reaction_kcal_per_mol": -34.5, "gibbs_energy_of_reaction_kcal_per_mol": -22.9}
{"reaction": "ClC1=CC1 + Cl -> ClC1CC1Cl", "type": "addition of hydrogen chloride to the C=C bond", "heat_of_reaction_kcal_per_mol": -38.3, "gibbs_energy_of_reaction_kcal_per_mol": -26.9}
{"reaction": "ClC1=CC1 + [H][H] -> ClC1CC1", "type": "hydrogenation of the C=C bond", "heat_of_reaction_kcal_per_mol": -55.3, "gibbs_energy_of_reaction_kcal_per_mol": -46.0}
{"reaction": "ClC1C=C1 + O -> OC1C=C1 + Cl", "type": "exchange of chlorine for hydroxyl", "heat_of_reaction_kcal_per_mol": 4.5, "gibbs_energy_of_reaction_kcal_per_mol": 5.1}
{"reaction": "ClC1C=C1 + Cl -> ClC1CC1Cl", "type": "addition of hydrogen chloride to the C=C bond", "heat_of_reaction_kcal_per_mol": -32.5, "gibbs_energy_of_reaction_kcal_per_mol": -21.2}
{"reaction": "ClC1C=C1 + O -> OC1CC1Cl", "type": "addition of water to the C=C bond", "heat_of_reaction_kcal_per_mol": -28.7, "gibbs_energy_of_reaction_kcal_per_mol": -17.3}
{"reaction": "ClC1C=C1 + BrBr -> ClC1C(Br)C1Br", "type": "addition of bromine to the C=C bond", "heat_of_reaction_kcal_per_mol": -41.1, "gibbs_energy_of_reaction_kcal_per_mol": -29.8}
{"reaction": "ClC1C=C1 + Br -> ClC1CC1Br", "type": "addition of hydrogen bromide to the C=C bond", "heat_of_reaction_kcal_per_mol": -34.3, "gibbs_energy_of_reaction_kcal_per_mol": -23.4}
{"reaction": "ClC1C=C1 + ClCl -> ClC1(Cl)C=C1 + Cl", "type": "chlorination of a saturated carbon", "heat_of_reaction_kcal_per_mol": -27.6, "gibbs_energy_of_reaction_kcal_per_mol": -26.7}
{"reaction": "ClC1C=C1 + [H][H] -> ClC1CC1", "type": "hydrogenation of the C=C bond", "heat_of_reaction_kcal_per_mol": -49.5, "gibbs_energy_of_reaction_kcal_per_mol": -40.4}
{"reaction": "ClCC1=CC1 + Cl -> ClCC1(Cl)CC1", "type": "addition of hydrogen chloride to the C=C bond", "heat_of_reaction_kcal_per_mol": -38.9, "gibbs_energy_of_reaction_kcal_per_mol": -27.1}
{"reaction": "ClCC1=CC1 + BrBr -> ClCC1(Br)CC1Br", "type": "addition of bromine to the C=C bond", "heat_of_reaction_kcal_per_mol": -48.6, "gibbs_energy_of_reaction_kcal_per_mol": -36.5}
{"reaction": "ClCC1=CC1 + O -> OCC1=CC1 + Cl", "type": "exchange of chlorine for hydroxyl", "heat_of_reaction_kcal_per_mol": 5.4, "gibbs_energy_of_reaction_kcal_per_mol": 5.9}
{"reaction": "ClCC1=CC1 + ClCl -> ClCC1=CC1Cl + Cl", "type": "chlorination of a saturated carbon", "heat_of_reaction_kcal_per_mol": -33.5, "gibbs_energy_of_reaction_kcal_per_mol": -33.1}
{"reaction": "ClCC1=CC1 + ClCl -> ClC(Cl)C1=CC1 + Cl", "type": "chlorination of a saturated carbon", "heat_of_reaction_kcal_per_mol": -25.0, "gibbs_energy_of_reaction_kcal_per_mol": -24.6}
{"reaction": "ClCC1=CC1 + C -> CC1=CC1 + CCl", "type": "exchange of groups with methane", "heat_of_reaction_kcal_per_mol": 1.8, "gibbs_energy_of_reaction_kcal_per_mol": 0.7}
{"reaction": "ClCC1=CC1 + Br -> ClCC1CC1Br", "type": "addition of hydrogen bromide to the C=C bond", "heat_of_reaction_kcal_per_mol": -39.4, "gibbs_energy_of_reaction_kcal_per_mol": -28.1}
{"reaction": "ClCC1=CC1 + O -> OC1(CCl)CC1", "type": "addition of water to the C=C bond", "heat_of_reaction_kcal_per_mol": -37.4, "gibbs_energy_of_reaction_kcal_per_mol": -25.1}
{"reaction": "ClCC1=CC1CCl + ClCl -> ClCC1C=C1C(Cl)Cl + Cl", "type": "chlorination of a saturated carbon", "heat_of_reaction_kcal_per_mol": -24.6, "gibbs_energy_of_reaction_kcal_per_mol": -24.0}
{"reaction": "ClCC1=CC1CCl + Cl -> ClCC1CC1(Cl)CCl", "type": "addition of hydrogen chloride to the C=C bond", "heat_of_reaction_kcal_per_mol": -36.9, "gibbs_energy_of_reaction_kcal_per_mol": -24.8}
{"reaction": "ClCC1=CC1CCl -> C=C1C=C1CCl + Cl", "type": "loss of hydrogen chloride", "heat_of_reaction_kcal_per_mol": 17.3, "gibbs_energy_of_reaction_kcal_per_mol": 6.9}
{"reaction": "ClCC1=CC1CCl + O -> OC1C(CCl)C1CCl", "type": "addition of water to the C=C bond", "heat_of_reaction_kcal_per_mol": -33.0, "gibbs_energy_of_reaction_kcal_per_mol": -20.9}
{"reaction": "ClCC1=CC1CCl + O -> OC1(CCl)CC1CCl", "type": "addition of water to the C=C bond", "heat_of_reaction_kcal_per_mol": -35.5, "gibbs_energy_of_reaction_kcal_per_mol": -23.0}
{"reaction": "ClCC1=CC1CCl + C -> CC1C=C1CCl + CCl", "type": "exchange of groups with methane", "heat_of_reaction_kcal_per_mol": 5.5, "gibbs_energy_of_reaction_kcal_per_mol": 4.2}
{"reaction": "ClCC1=CC1CCl + [H][H] -> ClCC1CC1CCl", "type": "hydrogenation of the C=C bond", "heat_of_reaction_kcal_per_mol": -53.2, "gibbs_energy_of_reaction_kcal_per_mol": -43.7}
{"reaction": "ClCC1=CC1CCl + O -> OCC1C=C1CCl + Cl", "type": "exchange of chlorine for hydroxyl", "heat_of_reaction_kcal_per_mol": 6.1, "gibbs_energy_of_reaction_kcal_per_mol": 7.1}
{"reaction": "ClCC1=CC1c1cccs1 + Cl -> ClCC1C(Cl)C1c1cccs1", "type": "addition of hydrogen chloride to the C=C bond", "heat_of_reaction_kcal_per_mol": -35.5, "gibbs_energy_of_reaction_kcal_per_mol": -24.3}
{"reaction": "ClCC1=CC1c1cccs1 + C -> CC1=CC1c1cccs1 + CCl", "type": "exchange of groups with methane", "heat_of_reaction_kcal_per_mol": 1.5, "gibbs_energy_of_reaction_kcal_per_mol": 0.0}
{"reaction": "ClCC1=CC1c1cccs1 + O[N+](=O)[O-] -> O=[N+]([O-])c1csc(C2C=C2CCl)c1 + O", "type": "nitration of the aromatic ring with nitric acid", "heat_of_reaction_kcal_per_mol": -29.4, "gibbs_energy_of_reaction_kcal_per_mol": -27.9}
{"reaction": "ClCC1=CC1c1cccs1 + Br -> ClCC1(Br)CC1c1cccs1", "type": "addition of hydrogen bromide to the C=C bond", "heat_of_reaction_kcal_per_mol": -38.6, "gibbs_energy_of_reaction_kcal_per_mol": -26.9}
{"reaction": "ClCC1=CC1c1cccs1 + O -> OC1C(CCl)C1c1cccs1", "type": "addition of water to the C=C bond", "heat_of_reaction_kcal_per_mol": -32.5, "gibbs_energy_of_reaction_kcal_per_mol": -20.6}
{"reaction": "ClCC1=CC1c1cccs1 + Br -> ClCC1C(Br)C1c1cccs1", "type": "addition of hydrogen bromide to the C=C bond", "heat_of_reaction_kcal_per_mol": -37.5, "gibbs_energy_of_reaction_kcal_per_mol": -25.9}
{"reaction": "ClCC1=CC1c1cccs1 + O[N+](=O)[O-] -> O=[N+]([O-])c1ccc(C2C=C2CCl)s1 + O", "type": "nitration of the aromatic ring with nitric acid", "heat_of_reaction_kcal_per_mol": -27.8, "gibbs_energy_of_reaction_kcal_per_mol": -26.3}
{"reaction": "ClCC1=CC1c1cccs1 + [H][H] -> ClCC1CC1c1cccs1", "type": "hydrogenation of the C=C bond", "heat_of_reaction_kcal_per_mol": -52.7, "gibbs_energy_of_reaction_kcal_per_mol": -43.3}